# Computed geometry and vibrations (isolated molecules, Å, at the energy minimum)

## CON(C(=O)O)C(C)C, C5H11NO3

20
CON(C(=O)O)C(C)C C5H11NO3
H 2.02 0.45 0.77
H 0.38 0.03 -2.84
O -2.02 -0.12 -1.87
H 1.87 -0.62 2.17
O -2.31 -1.41 -0.05
O 0.12 0.88 -0.96
H 1.29 1.51 -2.47
C 1.58 -0.48 1.13
H -0.22 0.61 2.91
C -0.51 0.73 1.87
H -0.14 1.68 1.51
C 0.06 -0.41 1.04
N -0.34 -0.30 -0.37
H -1.60 0.73 1.82
H 1.96 -1.31 0.54
H -2.90 -0.48 -2.02
H 1.80 -0.04 -1.76
H -0.37 -1.35 1.36
C -1.63 -0.65 -0.70
C 0.95 0.56 -2.08

Frequencies (harmonic, cm-1): 74, 98, 130, 143, 189, 213, 231, 267, 316, 355, 378, 448, 511, 552, 585, 620, 743, 788, 895, 937, 962, 1009, 1075, 1104, 1166, 1184, 1208, 1217, 1226, 1250, 1360, 1385, 1405, 1421, 1462, 1468, 1491, 1494, 1499, 1508, 1515, 1524, 1788, 3041, 3044, 3046, 3102, 3122, 3124, 3127, 3129, 3135, 3151, 3803
Zero-point energy: 105.8 kcal/mol
Entropy at 298.15 K (vibrations below 60 cm^-1 counted as 60): 412.0 J/(mol K)
Rotational constants (GHz): 1.993, 1.520, 1.043

## CON(C(=O)O)[S@@](C)=O, C3H7NO4S

16
CON(C(=O)O)[S@@](C)=O C3H7NO4S
H -2.28 1.46 1.00
H 2.68 -0.81 1.50
H 1.43 0.80 -1.71
O 0.86 0.19 -2.22
H 1.03 -1.48 1.34
H -2.83 0.37 -0.31
O -1.12 -0.23 0.67
H -2.99 -0.13 1.39
O -1.02 -0.97 -1.86
C 1.79 -0.87 0.87
H 2.06 -1.24 -0.12
N -0.26 0.44 -0.21
C -2.39 0.42 0.68
S 1.15 0.79 0.70
O 2.06 1.48 -0.24
C -0.18 -0.21 -1.49

Frequencies (harmonic, cm-1): 80, 86, 105, 140, 194, 214, 268, 290, 342, 365, 378, 442, 534, 586, 692, 745, 762, 804, 948, 971, 980, 1014, 1108, 1118, 1183, 1227, 1252, 1333, 1457, 1463, 1464, 1467, 1489, 1513, 1864, 3046, 3050, 3139, 3158, 3162, 3166, 3398
Zero-point energy: 72.9 kcal/mol
Entropy at 298.15 K (vibrations below 60 cm^-1 counted as 60): 411.5 J/(mol K)
Rotational constants (GHz): 1.852, 1.323, 0.979

## CON(C=O)C(=O)O, C3H5NO4

13
CON(C=O)C(=O)O C3H5NO4
O -2.30 0.84 -0.03
H -1.82 1.67 -0.25
H 1.45 1.68 0.06
C -1.44 -0.08 0.34
H 1.60 -1.08 -1.10
O -1.72 -1.19 0.70
H 0.30 -2.12 -0.43
C 0.37 1.60 -0.04
H 1.93 -2.15 0.29
N -0.08 0.34 0.26
O -0.35 2.52 -0.38
O 0.87 -0.51 0.76
C 1.19 -1.53 -0.20

Frequencies (harmonic, cm-1): 105, 117, 154, 197, 279, 297, 376, 449, 505, 582, 711, 765, 818, 830, 1019, 1037, 1173, 1180, 1226, 1242, 1335, 1406, 1467, 1490, 1493, 1516, 1730, 1879, 3045, 3080, 3140, 3174, 3366
Zero-point energy: 58.9 kcal/mol
Entropy at 298.15 K (vibrations below 60 cm^-1 counted as 60): 364.0 J/(mol K)
Rotational constants (GHz): 2.826, 2.084, 1.280

## CON(CC(=O)O)C(=O)O, C4H7NO5

17
CON(CC(=O)O)C(=O)O C4H7NO5
O -1.24 0.33 -0.40
H 1.11 -0.22 1.78
N 0.02 0.49 0.19
C 0.29 -0.55 1.14
H 1.04 -3.62 0.93
H -2.11 0.06 -2.18
O 1.24 2.05 1.32
C 0.38 1.77 0.52
H -0.75 1.20 -2.22
C 0.68 -1.84 0.48
H 0.08 3.53 0.07
H -0.44 -0.56 -2.10
O -0.29 2.69 -0.20
H -0.58 -0.73 1.78
O 0.78 -2.82 1.40
O 0.89 -2.02 -0.69
C -1.11 0.25 -1.82

Frequencies (harmonic, cm-1): 52, 56, 100, 137, 151, 190, 250, 280, 370, 380, 457, 513, 554, 593, 605, 654, 672, 783, 822, 902, 957, 1058, 1117, 1169, 1186, 1192, 1230, 1256, 1311, 1335, 1442, 1457, 1464, 1479, 1495, 1524, 1795, 1837, 3055, 3056, 3135, 3144, 3166, 3777, 3804
Zero-point energy: 80.0 kcal/mol
Entropy at 298.15 K (vibrations below 60 cm^-1 counted as 60): 422.1 J/(mol K)
Rotational constants (GHz): 2.145, 0.936, 0.719

## CON(CF)C(=O)O, C3H6FNO3

14
CON(CF)C(=O)O C3H6FNO3
H -2.20 -1.81 -0.05
C -1.66 -0.90 0.21
H -2.14 -0.04 -0.26
H 2.17 0.53 0.94
O 1.38 1.92 -0.81
H -1.62 -0.78 1.29
H 1.73 -1.22 1.03
O -0.31 0.91 -1.92
C 1.37 -0.20 1.04
C 0.58 1.02 -0.92
F 0.75 -0.01 2.27
O -0.35 -1.09 -0.33
N 0.45 -0.00 -0.01
H -0.14 1.68 -2.48

Frequencies (harmonic, cm-1): 44, 99, 104, 119, 191, 299, 384, 417, 460, 553, 592, 633, 769, 810, 980, 1031, 1070, 1169, 1185, 1230, 1239, 1290, 1338, 1432, 1469, 1490, 1496, 1499, 1518, 1804, 3050, 3101, 3137, 3164, 3184, 3805
Zero-point energy: 66.0 kcal/mol
Entropy at 298.15 K (vibrations below 60 cm^-1 counted as 60): 384.4 J/(mol K)
Rotational constants (GHz): 2.570, 1.914, 1.222

## CON(N)C(=O)O, C2H6N2O3

13
CON(N)C(=O)O C2H6N2O3
C -1.10 -1.56 -0.51
H -0.49 2.09 -0.31
H -0.69 -1.65 -1.52
C 0.88 0.14 1.18
O -1.07 -0.21 -0.07
O 1.89 1.00 1.35
H 1.85 1.62 0.61
H -2.15 -1.84 -0.50
N 0.26 0.27 -0.10
O 0.57 -0.70 1.96
N 0.32 1.56 -0.63
H -0.54 -2.19 0.18
H 0.27 1.48 -1.64

Frequencies (harmonic, cm-1): 98, 110, 191, 241, 325, 382, 427, 478, 581, 612, 722, 787, 794, 936, 1035, 1100, 1177, 1188, 1223, 1298, 1332, 1413, 1464, 1487, 1521, 1692, 1870, 3042, 3129, 3160, 3455, 3577, 3666
Zero-point energy: 63.6 kcal/mol
Entropy at 298.15 K (vibrations below 60 cm^-1 counted as 60): 351.9 J/(mol K)
Rotational constants (GHz): 4.122, 2.430, 1.640